Calculated positions (Å) and forces (eV/Å, ±0.009), distorted molecules. Atoms in the order of the SMILES, hydrogens last

# C[Si](C)(C)[C@@H](F)CF

Energy above the relaxed shape: 9.562 eV

20
positions, forces
C 2.147 1.000 -0.159 -9.475 4.281 21.364
Si 0.335 0.325 0.169 -0.372 6.508 -0.486
C -0.831 1.325 -1.160 15.053 -12.857 -3.423
C -0.378 0.780 1.882 -0.436 2.861 -2.062
C 0.342 -1.373 -0.225 -4.611 -3.202 3.649
F 0.843 -2.134 0.836 0.798 0.077 0.337
C -1.035 -1.963 -0.472 -4.936 -3.833 -0.926
F -2.124 -1.693 0.447 1.299 1.177 0.127
H 2.710 0.486 0.431 3.739 -3.108 3.505
H 2.163 1.967 0.162 0.137 2.716 0.338
H 2.283 0.841 -0.920 4.742 -4.477 -24.730
H -1.617 1.016 -1.072 -15.568 -5.466 1.329
H -0.662 2.153 -1.174 2.791 16.920 0.683
H -0.354 1.059 -2.262 -1.395 0.011 2.424
H 0.316 0.330 2.552 -0.662 -0.715 1.437
H -1.507 0.820 1.865 1.221 -1.491 0.723
H -0.270 1.921 2.023 0.620 -1.450 -0.459
H 0.766 -1.664 -1.055 3.042 -1.146 -4.430
H -1.607 -1.709 -1.471 2.006 -0.198 1.545
H -1.243 -3.237 -0.328 2.008 3.392 -0.946

# OCC[C@@H]1N[C@H]1C(F)(F)F

Energy above the relaxed shape: 6.161 eV

18
positions, forces
O -2.179 -1.599 -0.336 2.167 -4.777 -1.857
C -2.140 -0.445 0.530 4.739 -4.050 -6.609
C -1.457 0.414 -0.307 1.236 10.851 -1.497
C -0.044 0.467 -0.694 4.055 -0.165 2.932
N 0.588 -0.883 -0.548 3.551 0.153 -3.892
C 0.971 0.132 0.453 -4.839 -3.741 0.820
C 2.314 0.433 0.440 3.545 7.927 -0.044
F 3.010 0.911 -0.704 -1.430 -2.686 0.766
F 2.354 1.720 1.105 0.068 -1.294 0.469
F 3.010 -0.361 1.139 1.925 -1.616 0.358
H -1.248 -2.093 -0.688 -3.351 2.841 2.198
H -1.659 -0.657 1.318 2.997 -1.326 6.352
H -3.060 -0.323 0.549 -8.268 2.101 1.251
H -1.654 1.642 0.151 0.752 -2.831 -0.642
H -1.783 0.744 -1.264 -2.272 -0.993 -0.890
H 0.434 1.326 -1.347 -1.524 -2.130 0.923
H 1.519 -0.932 -1.289 -3.363 -0.062 2.339
H 0.750 -0.312 1.586 0.013 1.796 -2.977